## Bond dissociation enthalpies of CC(C)(C)C1CC(Br)CCC1C=O (calculated, isolated molecules, 298.15 K, some bonds left out, ±2 kJ/mol)

bond: radicals formed, bond dissociation enthalpy (kJ/mol)
C-Br: CC(C)(C)C1C[CH]CCC1C=O + [Br] (bromine atom), 301.0
C-C: CC(C)(C)C1[CH]CCC(Br)C1 + [CH]=O (formyl radical), 333.2
C-C: C[C](C)C (tert-butyl radical) + O=CC1[CH]CC(Br)CC1, 341.0
C-C: [CH3] (methyl radical) + C[C](C)C1CC(Br)CCC1C=O, 347.1
C-H: CC(C)(C)C1CC(Br)CC[C]1C=O + [H] (hydrogen atom), 364.5
C-H: CC(C)(C)C1CC(Br)CCC1[C]=O + [H] (hydrogen atom), 369.1
C-H: CC(C)(C)[C]1CC(Br)CCC1C=O + [H] (hydrogen atom), 397.3
C-H: CC(C)(C)C1CC(Br)[CH]CC1C=O + [H] (hydrogen atom), 403.4
C-H: CC(C)(C)C1C[C](Br)CCC1C=O + [H] (hydrogen atom), 408.0
C-H: [CH2]C(C)(C)C1CC(Br)CCC1C=O + [H] (hydrogen atom), 417.6
C-H: CC(C)(C)C1CC(Br)C[CH]C1C=O + [H] (hydrogen atom), 418.4